Calculated deprotonation enthalpies (isolated molecules, 298.15 K, machine-learned potential, ±2 kJ/mol)

**C#Cc1ccc(-c2ccccc2)nn1**

ion formed: atom, deprotonation enthalpy (kJ/mol)
- [C-]#Cc1ccc(-c2ccccc2)nn1: C, 1517.0

**C#Cc1ccc(C#N)nn1**

- [C-]#Cc1ccc(C#N)nn1: C, 1476.5

**C#Cc1ccc(C(=O)OC)nn1**

- [C-]#Cc1ccc(C(=O)OC)nn1: C, 1500.8

**C#Cc1ccc(C(C)=O)nn1**

- C#Cc1ccc(C([CH2-])=O)nn1: C, 1482.0
- [C-]#Cc1ccc(C(C)=O)nn1: C, 1496.4

**C#Cc1ccc(C(N)=O)nn1**

- C#Cc1ccc(C([NH-])=O)nn1: N, 1483.9
- [C-]#Cc1ccc(C(N)=O)nn1: C, 1499.2

**C#Cc1ccc(C=C)nn1**

- [C-]#Cc1ccc(C=C)nn1: C, 1517.2